Calculated geometry (gas phase, Å, at the energy minimum)

44
C14H22N4O2SSi
C -1.06 1.53 1.69
H -0.58 0.29 -3.17
C 1.38 0.63 -0.61
H -3.10 -2.11 3.73
C 2.12 0.06 -1.81
C -2.12 -2.16 3.28
H 2.01 1.85 -2.96
H 1.01 -1.59 -2.60
H -2.90 2.20 -1.82
H 0.63 3.77 0.04
C -0.08 0.74 -1.09
C 1.53 0.87 -2.96
H -0.99 4.44 0.16
H 2.49 -2.27 1.82
H -1.45 0.53 1.86
H 1.49 0.03 0.30
N 1.52 -2.34 1.55
O 3.49 -2.18 -0.45
N -1.09 -2.04 4.15
C -1.99 -2.34 1.92
H -0.33 2.00 -2.90
H 1.81 1.61 -0.40
O 2.07 -3.78 -1.73
Si -1.10 1.99 -0.12
H -3.49 2.67 -0.23
C -2.86 1.95 -0.76
C 0.03 1.01 -2.62
S 2.26 -2.54 -1.06
H -3.30 0.96 -0.62
H 1.71 0.41 -3.93
N -0.21 -2.53 0.13
C -0.38 3.70 -0.36
H -0.04 1.56 2.08
H -0.55 -0.24 -0.94
C 0.38 -2.27 2.33
H -2.85 -2.43 1.27
C -0.68 -2.39 1.42
H 3.20 0.15 -1.73
N 1.84 -1.37 -2.07
H -1.66 2.23 2.28
C 0.15 -2.09 3.69
H -0.35 3.98 -1.41
C 1.09 -2.49 0.27
H 0.96 -2.00 4.40

Structure: C[Si](C)(C)[C@H]1CC[C@H](NS(=O)(=O)c2nc3ccncc3[nH]2)C1